Computed conformers of CS(=O)(=O)C(=O)/C=C\[C@@H](O)C(N)=O (isolated molecules, atoms numbered as in the SMILES, hydrogens last, ±0.4 kJ/mol)

conformer: shape, relative energy (kJ/mol)
- 1: C1-S2-C5-O6 0°; S2-C5-C7-C8 -160°; C7-C8-C9-O10 145°; C8-C9-O10-H20 111°; C8-C9-C11-N12 73°; hydrogen bond O10-H···O13 1.95 Å; hydrogen bond N12-H···O6 2.04 Å, 0.00
- 2: C1-S2-C5-O6 -7°; S2-C5-C7-C8 16°; C7-C8-C9-O10 125°; C8-C9-O10-H20 110°; C8-C9-C11-N12 73°; hydrogen bond O10-H···O13 1.93 Å; hydrogen bond N12-H···O3 1.94 Å, 6.73
- 3: C1-S2-C5-O6 2°; S2-C5-C7-C8 174°; C7-C8-C9-O10 55°; C8-C9-O10-H20 -73°; C8-C9-C11-N12 -140°; hydrogen bond O10-H···O6 1.89 Å, 8.23